Conformers (calculated, gas phase, atoms numbered as in the SMILES, hydrogens last, ±0.004 eV)

CC(=O)O[C@@H]([SiH3])CCC(=O)O:

conformer: shape | ΔE (eV)
1: C1-C2-O4-C5 -172°; C2-O4-C5-Si6 -42°; O4-C5-C7-C8 56°; C5-C7-C8-C9 -79°; C7-C8-C9-O10 -29° | 0.000
2: C1-C2-O4-C5 175°; C2-O4-C5-Si6 96°; O4-C5-C7-C8 59°; C5-C7-C8-C9 -72°; C7-C8-C9-O10 125° | 0.064
3: C1-C2-O4-C5 -180°; C2-O4-C5-Si6 146°; O4-C5-C7-C8 -59°; C5-C7-C8-C9 -82°; C7-C8-C9-O10 -8° | 0.073
4: C1-C2-O4-C5 -180°; C2-O4-C5-Si6 87°; O4-C5-C7-C8 62°; C5-C7-C8-C9 178°; C7-C8-C9-O10 -1° | 0.078
5: C1-C2-O4-C5 177°; C2-O4-C5-Si6 90°; O4-C5-C7-C8 55°; C5-C7-C8-C9 -82°; C7-C8-C9-O10 -46° | 0.096

CS(=O)(=O)c1n[nH]c(OC(=O)C2CCCCC2)n1:

1: C1-S2-C5-N6 0°; N7-C8-O9-C10 2°; C8-O9-C10-O11 -1°; O9-C10-C12-C13 -48°; C10 on C12 axial; hydrogen bond N7-H···O11 2.06 Å | 0.000
2: C1-S2-C5-N6 -5°; N7-C8-O9-C10 -2°; C8-O9-C10-O11 1°; O9-C10-C12-C13 -56°; C10 on C12 axial; hydrogen bond N7-H···O11 2.07 Å | 0.001
3: C1-S2-C5-N6 -133°; N7-C8-O9-C10 -4°; C8-O9-C10-O11 2°; O9-C10-C12-C13 76°; hydrogen bond N7-H···O11 2.07 Å | 0.225
4: C1-S2-C5-N6 6°; N7-C8-O9-C10 3°; C8-O9-C10-O11 -2°; O9-C10-C12-C13 169°; hydrogen bond N7-H···O11 2.07 Å | 0.226

CC#C/C=C\[C@@H](O)[Si](C)(C)C:

1: C4-C5-C6-O7 144°; C5-C6-O7-H18 -60°; C5-C6-Si8-C9 62° | 0.000
2: C4-C5-C6-O7 143°; C5-C6-O7-H18 -59°; C5-C6-Si8-C9 -57° | 0.000
3: C4-C5-C6-O7 143°; C5-C6-O7-H18 -59°; C5-C6-Si8-C9 62° | 0.000
4: C4-C5-C6-O7 148°; C5-C6-O7-H18 177°; C5-C6-Si8-C9 70° | 0.056
5: C4-C5-C6-O7 147°; C5-C6-O7-H18 175°; C5-C6-Si8-C9 70° | 0.058

C[C@@H](C[Si](C)(C)C)OC(=O)CC(C)(C)C:

1: C1-C2-C3-Si4 174°; C2-C3-Si4-C5 -83°; C1-C2-O8-C9 83°; C2-O8-C9-O10 1°; O8-C9-C11-C12 101° | 0.000
2: C1-C2-C3-Si4 172°; C2-C3-Si4-C5 -83°; C1-C2-O8-C9 80°; C2-O8-C9-O10 1°; O8-C9-C11-C12 78° | 0.013
3: C1-C2-C3-Si4 -70°; C2-C3-Si4-C5 82°; C1-C2-O8-C9 156°; C2-O8-C9-O10 1°; O8-C9-C11-C12 101° | 0.033
4: C1-C2-C3-Si4 -172°; C2-C3-Si4-C5 -58°; C1-C2-O8-C9 88°; C2-O8-C9-O10 2°; O8-C9-C11-C12 -158° | 0.036
5: C1-C2-C3-Si4 -82°; C2-C3-Si4-C5 -62°; C1-C2-O8-C9 156°; C2-O8-C9-O10 2°; O8-C9-C11-C12 97° | 0.043

CC(=O)C[C@@H](O)[C@@H](C)O:

1: C1-C2-C4-C5 168°; C2-C4-C5-O6 59°; C4-C5-O6-H16 -57°; C4-C5-C7-C8 174°; C5-C7-O9-H21 -53°; hydrogen bond O6-H···O3 2.00 Å | 0.000
2: C1-C2-C4-C5 174°; C2-C4-C5-O6 59°; C4-C5-O6-H16 -64°; C4-C5-C7-C8 64°; C5-C7-O9-H21 44°; hydrogen bond O6-H···O3 2.05 Å; hydrogen bond O9-H···O6 2.14 Å | 0.004
3: C1-C2-C4-C5 -157°; C2-C4-C5-O6 -60°; C4-C5-O6-H16 51°; C4-C5-C7-C8 64°; C5-C7-O9-H21 41°; hydrogen bond O6-H···O3 1.98 Å; hydrogen bond O9-H···O6 2.17 Å | 0.050
4: C1-C2-C4-C5 116°; C2-C4-C5-O6 -50°; C4-C5-O6-H16 102°; C4-C5-C7-C8 160°; C5-C7-O9-H21 67°; hydrogen bond O6-H···O9 2.07 Å; hydrogen bond O9-H···O3 1.87 Å | 0.066

C#C/C=C/C=C/C=C/NC(C)=O:

1: C3-C4-C5-C6 180°; C5-C6-C7-C8 180°; C7-C8-N9-C10 180°; C8-N9-C10-C11 -178° | 0.000
2: C3-C4-C5-C6 180°; C5-C6-C7-C8 179°; C7-C8-N9-C10 -1°; C8-N9-C10-C11 -178° | 0.078
3: C3-C4-C5-C6 -24°; C5-C6-C7-C8 179°; C7-C8-N9-C10 -180°; C8-N9-C10-C11 178° | 0.144
4: C3-C4-C5-C6 -180°; C5-C6-C7-C8 28°; C7-C8-N9-C10 -173°; C8-N9-C10-C11 -1° | 0.193
5: C3-C4-C5-C6 -180°; C5-C6-C7-C8 -180°; C7-C8-N9-C10 1°; C8-N9-C10-C11 0° | 0.201